**Calculated geometry and vibrations of CC(C)(C)[C@]1([N+](=O)[O-])C[C@H]1/C=C/c1ccns1, C12H16N2O2S (isolated molecules, Å, at the energy minimum)**

33
CC(C)(C)[C@]1([N+](=O)[O-])C[C@H]1/C=C/c1ccns1 C12H16N2O2S
C -0.7094 -3.4033 0.7667
C -0.5906 -1.9606 1.2642
C -1.9760 -1.3200 1.3659
C 0.0333 -1.9860 2.6608
C 0.3166 -1.1738 0.3094
N 0.0249 -1.4446 -1.1313
O 0.9210 -1.8746 -1.8426
O -1.1097 -1.2070 -1.5175
C 1.7405 -0.8388 0.5808
C 0.7033 0.2661 0.5622
C 0.6922 1.2481 -0.5322
C 0.2920 2.5161 -0.3720
C 0.2647 3.5067 -1.4372
C 0.5389 3.3882 -2.7822
C 0.3784 4.6299 -3.4329
N 0.0072 5.6546 -2.6838
S -0.1617 5.1350 -1.1362
H -1.2740 -3.9915 1.4897
H 0.2749 -3.8586 0.6509
H -1.2322 -3.4578 -0.1875
H -2.4734 -1.2859 0.4015
H -2.5902 -1.8979 2.0571
H -1.9039 -0.3017 1.7503
H -0.6613 -2.4763 3.3418
H 0.9670 -2.5462 2.6755
H 0.2191 -0.9838 3.0489
H 2.1583 -1.1253 1.5317
H 2.4136 -0.8861 -0.2610
H 0.3821 0.6481 1.5226
H 1.0302 0.9096 -1.5063
H -0.0355 2.8458 0.6079
H 0.8265 2.4736 -3.2761
H 0.5331 4.7976 -4.4890

Vibrational wavenumbers, cm⁻¹: 13, 25, 36, 47, 71, 94, 127, 181, 208, 228, 236, 261, 274, 298, 308, 317, 340, 357, 378, 410, 426, 468, 486, 539, 553, 595, 610, 637, 723, 777, 781, 796, 818, 844, 850, 854, 890, 907, 927, 950, 957, 961, 969, 978, 992, 1049, 1062, 1066, 1076, 1090, 1134, 1175, 1208, 1239, 1258, 1266, 1278, 1289, 1329, 1334, 1345, 1394, 1404, 1406, 1418, 1435, 1453, 1486, 1490, 1497, 1502, 1509, 1520, 1531, 1554, 1593, 1698, 3035, 3036, 3040, 3105, 3112, 3114, 3121, 3122, 3149, 3155, 3156, 3165, 3168, 3204, 3230, 3263
Zero-point energy: 166.9 kcal/mol
Entropy at 298.15 K (vibrations below 60 cm^-1 counted as 60): 555.2 J/(mol K)
Rotational constants (GHz): 0.980, 0.187, 0.175